Enthalpies of isomers, computed (gas phase, 298.15 K)

C10H16O2 (±0.9 kJ/mol)

isomer                           enthalpy above the lowest of these (kJ/mol)
O=C(O)[C@@H]1CC[C@@H](C2CCC2)C1  0.0
O=C(O)[C@@H]1CC[C@H](C2CCC2)C1   0.2

C18H23NO4 (±1.4 kJ/mol)

isomer                                            enthalpy above the lowest of these (kJ/mol)
COC(=O)[C@@]1(NC(C)=O)C[C@@H](OC2CCCC2)c2ccccc21  0.0
COC(=O)[C@@]1(NC(C)=O)C[C@H](OC2CCCC2)c2ccccc21   4.6

C13H14F3N3O3S (±1.4 kJ/mol)

isomer                                              enthalpy above the lowest of these (kJ/mol)
C[C@@](C/C=N/O)(C(N)=O)c1cc(C(N)=O)cc(C(F)(F)F)c1S  0.0
C[C@@](C/C=N\O)(C(N)=O)c1cc(C(N)=O)cc(C(F)(F)F)c1S  1.7

C8H9NO2 (±2 kJ/mol)

isomer                    enthalpy above the lowest of these (kJ/mol)
CNc1cccc(C(=O)O)c1        0.0
O=C(CO)Nc1ccccc1          25.3
O=Cc1cccc(NCO)c1          83.8
O=CCNc1cccc(O)c1          94.0
NCOc1cccc(C=O)c1          97.4
Nc1cccc(OCC=O)c1          119.4
Cc1cccc(C[N+](=O)[O-])c1  292.0
CCc1cccc(ON=O)c1          296.4

C16H26O (±1.1 kJ/mol)

isomer                                 enthalpy above the lowest of these (kJ/mol)
OCC/C(=C/[C@@]12CCCC[C@@H]1C2)C1CCCC1  0.0
OCC/C(=C\[C@@]12CCCC[C@@H]1C2)C1CCCC1  2.1

C6H6N4O3S2 (±3 kJ/mol)

isomer                                     enthalpy above the lowest of these (kJ/mol)
O=S(=O)(c1cnn(CO)n1)c1nccs1                0.0
O=C(c1nnns1)[C@@H]1CSC[C@@H]1[N+](=O)[O-]  191.0

C8H12O4 (±2 kJ/mol)

isomer                      enthalpy above the lowest of these (kJ/mol)
C=C[C@@H](CO)O/C=C\CC(=O)O  0.0
C=C[C@@H](OC)O/C=C\CC(=O)O  30.9
C=C[C@@H](O/C=C/CO)OC(C)=O  33.8
C=C[C@@H](O/C=C\CO)C(=O)OC  71.9

C7H12FNO (±1.9 kJ/mol)

isomer                       enthalpy above the lowest of these (kJ/mol)
NC(=O)[C@H]1CC[C@H](F)CC1    0.0
CC(=O)N[C@@H]1CCC[C@@H]1F    31.9
CC(C)N1C[C@@H](F)CC1=O       39.6
CCN1CC[C@@H](F)CC1=O         44.2
NC[C@@H]1CCC(=O)[C@@H](F)C1  97.8
F[C@@H]1CN(C2CC2)CCO1        226.2
C=C[C@@H](CO)N/C=C/CF        247.3
C=CO[C@@H](/C=C/CF)CN        262.9